Calculated isomers (isolated molecules, 298.15 K)

C9H15ClOSi (±0.2 kcal/mol):

isomer: ΔH relative to the lowest isomer listed (kcal/mol)
C=C/C=C(\C(=O)CCl)[Si](C)(C)C: 0.0
C=C/C=C(/C(=O)CCl)[Si](C)(C)C: 0.4

C6H10O (±0.17 kcal/mol):

C[C@@H]1O[C@H]1C1CC1: 0.0
C[C@@H]1O[C@@H]1C1CC1: 1.5

C13H14N2O3 (±0.8 kcal/mol):

CC(=O)NC[C@@H](OC(C)=O)c1ccc(C#N)cc1: 0.0
CN(Cc1ccc(C#N)cc1)C(=O)CCC(=O)O: 0.7
CC(=O)NCC(=O)C[C@@H](O)c1ccc(C#N)cc1: 8.5
CC(=O)OCC(=O)N(C)Cc1ccc(C#N)cc1: 11.3
COC(=O)CC(=O)N(C)Cc1ccc(C#N)cc1: 13.3
NC(=O)[C@@H]1C=CCC[C@H]1c1ccc([N+](=O)[O-])cc1: 68.4
CC(=O)N[C@@H]1CCC=C1c1ccc([N+](=O)[O-])cc1: 69.9
CC(=O)N/C=C\[C@@H]1C[C@H]1c1ccc([N+](=O)[O-])cc1: 92.8
CC(=O)N/C(=C/c1ccc([N+](=O)[O-])cc1)C1CC1: 94.3
CC#CCC(=O)N(C)Cc1ccc([N+](=O)[O-])cc1: 109.9
C#CCCN(C)C(=O)Cc1ccc([N+](=O)[O-])cc1: 112.3
C=C[C@@H](N/C=C/[C@H]1CO1)c1ccc([N+](=O)[O-])cc1: 135.1

C18H20N2 (±0.3 kcal/mol):

C(=N\[C@@H]1CCC[C@@H]2C[C@@H]2C1)/c1ccc2cnccc2c1: 0.0
C(=N/[C@@H]1CCC[C@@H]2C[C@@H]2C1)/c1ccc2cnccc2c1: 3.4
C(=N/[C@@H]1CCC[C@H]2C[C@H]2C1)/c1ccc2cnccc2c1: 5.4
C(=N/[C@@H]1CCC[C@H]2C[C@@H]2C1)/c1ccc2cnccc2c1: 15.5

C6H9N (±0.3 kcal/mol):

C=C[C@@H]1N[C@@H]1C=C: 0.0
C#C[C@@H]1N[C@H]1CC: 10.7

C16H25N3O2S (±0.3 kcal/mol):

O=S(=O)(Nc1[nH]ccc1/C=C/[C@@H]1CCCNC1)C1CCCC1: 0.0
O=S(=O)(Nc1[nH]ccc1/C=C\[C@@H]1CCCNC1)C1CCCC1: 0.5